Calculated conformers (isolated molecules, atoms numbered as in the SMILES, hydrogens last, from a machine-learned potential, ±0.004 eV):

**Nc1ccc([C@@H]2CC(=O)OC2=O)cc1**

| conformer | shape | energy above the lowest (eV) |
| --- | --- | --- |
| 1 | H15-N1-C2-C3 -25°; C4-C5-C6-C7 41° | 0.000 |
| 2 | H15-N1-C2-C3 158°; C4-C5-C6-C7 -112° | 0.007 |

**O=C(O)C[C@@H]1CC(=O)OC1=O**

| conformer | shape | energy above the lowest (eV) |
| --- | --- | --- |
| 1 | O1-C2-O3-H12 1°; O1-C2-C4-C5 2°; C2-C4-C5-C6 60° | 0.000 |
| 2 | O1-C2-O3-H12 -1°; O1-C2-C4-C5 -4°; C2-C4-C5-C6 -69° | 0.026 |
| 3 | O1-C2-O3-H12 -1°; O1-C2-C4-C5 30°; C2-C4-C5-C6 -168° | 0.093 |